Proton affinities, computed (gas phase, 298.15 K, machine-learned potential, ±0.4 kcal/mol)

**CC(=O)CC(C)Br**

ion formed	atom	proton affinity (kcal/mol)
CC(=[OH+])CC(C)Br	O	199.7

**CC(=O)CCC(S)Br**

ion formed	atom	proton affinity (kcal/mol)
CC(=[OH+])CCC(S)Br	O	201.8

**CC(=O)OCC(C)Br**

ion formed	atom	proton affinity (kcal/mol)
CC(=[OH+])OCC(C)Br	O	197.9
CC(=O)[OH+]CC(C)Br	O	180.8

**CC(Br)B(O)O**

ion formed	atom	proton affinity (kcal/mol)
CC(Br)B(O)[OH2+]	O	179.5